Calculated electron affinities of radicals (isolated molecules, 298.15 K, machine-learned potential, ±0.02 eV)

radical	anion	electron affinity (eV)
[CH2]C(=O)C(=O)C(=O)SC	[CH2-]C(=O)C(=O)C(=O)SC	2.693
CSC(=O)C(=O)B([O])O	CSC(=O)C(=O)B([O-])O	3.559